## Enthalpies of isomers (computed, isolated molecules, 298.15 K, ±1.3 kJ/mol)

### C13H19N5O2

{"isomer": "CNCOc1c(N)nnn1[C@@H](O)[C@H](C)c1ccccc1", "delta_h_relative_to_the_lowest_isomer_listed_kj_per_mol": 0.0}
{"isomer": "CNCOc1c(N)nnn1[C@@H](O)[C@@H](C)c1ccccc1", "delta_h_relative_to_the_lowest_isomer_listed_kj_per_mol": 4.7}

### C6H8BN

{"isomer": "BCc1ccncc1", "delta_h_relative_to_the_lowest_isomer_listed_kj_per_mol": 0.0}
{"isomer": "CC#CCBCC#N", "delta_h_relative_to_the_lowest_isomer_listed_kj_per_mol": 100.8}

### C5H5F3N2O

{"isomer": "N#CC[C@@H]1C[N@@]1OC(F)(F)F", "delta_h_relative_to_the_lowest_isomer_listed_kj_per_mol": 0.0}
{"isomer": "N#CC[C@@H]1C[N@]1OC(F)(F)F", "delta_h_relative_to_the_lowest_isomer_listed_kj_per_mol": 7.0}